**Bond dissociation enthalpies, calculated (isolated molecules, 298.15 K, from a machine-learned potential, ±0.02 eV)**

FCCOCBr

| bond | radicals formed | bond dissociation enthalpy (eV) |
| --- | --- | --- |
| C-F | fluorine atom, [F] + [CH2]COCBr | 4.879 |
| C-C | [CH2]F + [CH2]OCBr | 3.903 |
| C-O | [CH2]CF + [O]CBr | 3.736 |
| C-O | [O]CCF + [CH2]Br | 3.807 |
| C-Br | [CH2]OCCF + bromine atom, [Br] | 3.018 |
| C-H | F[CH]COCBr + hydrogen atom, [H] | 4.351 |
| C-H | FC[CH]OCBr + hydrogen atom, [H] | 4.185 |
| C-H | FCCO[CH]Br + hydrogen atom, [H] | 4.215 |

CC(CC[N+](=O)[O-])C(F)(F)F

| bond | radicals formed | bond dissociation enthalpy (eV) |
| --- | --- | --- |
| C-C | methyl radical, [CH3] + O=[N+]([O-])CC[CH]C(F)(F)F | 3.974 |
| C-C | C[CH]C(F)(F)F + [CH2]C[N+](=O)[O-] | 3.925 |
| C-C | [CH2]C(C)C(F)(F)F + [CH2][N+](=O)[O-] | 3.920 |
| C-C | C[CH]CC[N+](=O)[O-] + F[C](F)F | 4.294 |
| C-F | CC(CC[N+](=O)[O-])[C](F)F + fluorine atom, [F] | 5.515 |
| C-H | [CH2]C(CC[N+](=O)[O-])C(F)(F)F + hydrogen atom, [H] | 4.462 |
| C-H | C[C](CC[N+](=O)[O-])C(F)(F)F + hydrogen atom, [H] | 4.295 |
| C-H | CC([CH]C[N+](=O)[O-])C(F)(F)F + hydrogen atom, [H] | 4.352 |
| C-H | CC(C[CH][N+](=O)[O-])C(F)(F)F + hydrogen atom, [H] | 4.213 |
| C-N | [CH2]CC(C)C(F)(F)F + O=[N+][O-] | 2.644 |

CS(=O)(=O)CNC(=O)C(S)CC(F)(F)F

| bond | radicals formed | bond dissociation enthalpy (eV) |
| --- | --- | --- |
| C-S | methyl radical, [CH3] + O=C(NC[S](=O)=O)C(S)CC(F)(F)F | 3.177 |
| C-S | C[S](=O)=O + [CH2]NC(=O)C(S)CC(F)(F)F | 2.873 |
| C-N | [CH2]S(C)(=O)=O + [NH]C(=O)C(S)CC(F)(F)F | 4.381 |
| C-N | CS(=O)(=O)C[NH] + O=[C]C(S)CC(F)(F)F | 4.374 |
| C-C | CS(=O)(=O)CN[C]=O + FC(F)(F)C[CH]S | 3.598 |
| C-S | CS(=O)(=O)CNC(=O)[CH]CC(F)(F)F + sulfanyl radical, [SH] | 2.960 |
| C-C | CS(=O)(=O)CNC(=O)[CH]S + [CH2]C(F)(F)F | 3.502 |
| C-C | [CH2]C(S)C(=O)NCS(C)(=O)=O + F[C](F)F | 4.285 |
| C-F | CS(=O)(=O)CNC(=O)C(S)C[C](F)F + fluorine atom, [F] | 5.516 |
| C-H | [CH2]S(=O)(=O)CNC(=O)C(S)CC(F)(F)F + hydrogen atom, [H] | 4.542 |
| C-H | CS(=O)(=O)[CH]NC(=O)C(S)CC(F)(F)F + hydrogen atom, [H] | 4.097 |
| N-H | CS(=O)(=O)C[N]C(=O)C(S)CC(F)(F)F + hydrogen atom, [H] | 4.827 |
| C-H | CS(=O)(=O)CNC(=O)[C](S)CC(F)(F)F + hydrogen atom, [H] | 3.762 |
| S-H | CS(=O)(=O)CNC(=O)C([S])CC(F)(F)F + hydrogen atom, [H] | 3.856 |
| C-H | CS(=O)(=O)CNC(=O)C(S)[CH]C(F)(F)F + hydrogen atom, [H] | 4.437 |

FC(F)(F)c1cc[nH]c1

| bond | radicals formed | bond dissociation enthalpy (eV) |
| --- | --- | --- |
| C-F | fluorine atom, [F] + F[C](F)c1cc[nH]c1 | 5.278 |
| C-C | F[C](F)F + [c]1cc[nH]c1 | 5.148 |
| C-H | FC(F)(F)c1[c]c[nH]c1 + hydrogen atom, [H] | 5.237 |
| C-H | FC(F)(F)c1c[c][nH]c1 + hydrogen atom, [H] | 5.224 |
| N-H | FC(F)(F)C1=C[N]C=C1 + hydrogen atom, [H] | 4.247 |
| C-H | FC(F)(F)c1[c][nH]cc1 + hydrogen atom, [H] | 5.264 |